Geometry and vibrations (computed, gas phase, Å, at the energy minimum):

CCOCC[C@H]1[C@H](C=O)Cc2c(C)cnnc2SC[C@@H]1NC, C16H25N3O2S

47
CCOCC[C@H]1[C@H](C=O)Cc2c(C)cnnc2SC[C@@H]1NC C16H25N3O2S
C 3.819 2.512 0.110
C 2.759 3.591 0.223
O 1.437 3.076 0.201
C 1.045 2.472 1.418
C -0.351 1.927 1.201
C -0.394 0.777 0.178
C -0.296 -0.628 0.808
C 0.635 -0.667 2.003
O 1.642 -1.331 2.078
C 0.129 -1.678 -0.227
C -0.725 -2.912 -0.216
C -0.173 -4.172 -0.019
C 1.300 -4.404 0.146
C -1.058 -5.249 0.049
N -2.377 -5.148 -0.053
N -2.911 -3.954 -0.279
C -2.125 -2.876 -0.365
S -3.142 -1.445 -0.578
C -2.187 -0.209 -1.505
C -1.646 0.974 -0.694
N -1.350 2.047 -1.640
C -2.484 2.910 -1.928
H 3.657 1.919 -0.788
H 3.818 1.846 0.971
H 4.806 2.971 0.047
H 2.904 4.184 1.132
H 2.820 4.266 -0.629
H 1.743 1.674 1.694
H 1.054 3.216 2.222
H -0.792 1.621 2.151
H -0.961 2.757 0.839
H 0.473 0.887 -0.482
H -1.282 -0.865 1.224
H 0.327 -0.051 2.864
H 1.158 -1.954 -0.012
H 0.139 -1.236 -1.220
H 1.850 -4.095 -0.743
H 1.497 -5.460 0.314
H 1.697 -3.838 0.989
H -0.688 -6.254 0.209
H -2.931 0.198 -2.191
H -1.437 -0.680 -2.132
H -2.460 1.268 -0.010
H -0.576 2.603 -1.299
H -2.923 3.361 -1.028
H -2.171 3.706 -2.600
H -3.269 2.346 -2.431

Harmonic vibrations (cm^-1): 12, 24, 38, 40, 53, 70, 86, 100, 104, 146, 151, 176, 185, 196, 201, 209, 224, 232, 272, 280, 296, 312, 331, 349, 372, 382, 386, 410, 423, 455, 485, 494, 522, 535, 554, 561, 572, 643, 712, 750, 775, 792, 802, 808, 821, 864, 869, 886, 910, 921, 934, 942, 974, 1015, 1023, 1031, 1043, 1063, 1076, 1080, 1097, 1104, 1112, 1135, 1145, 1151, 1163, 1165, 1173, 1191, 1200, 1207, 1212, 1240, 1254, 1264, 1272, 1287, 1293, 1314, 1325, 1334, 1338, 1356, 1387, 1393, 1396, 1401, 1411, 1422, 1422, 1429, 1435, 1442, 1461, 1465, 1493, 1496, 1498, 1499, 1501, 1502, 1512, 1516, 1525, 1529, 1538, 1585, 1598, 1764, 2922, 2956, 2970, 2992, 3007, 3007, 3028, 3030, 3042, 3046, 3052, 3074, 3078, 3088, 3095, 3098, 3111, 3123, 3126, 3131, 3132, 3134, 3156, 3179, 3522
Zero-point energy: 1052.8 kJ/mol
Entropy at 298.15 K (vibrations below 60 cm^-1 counted as 60): 662.6 J/(mol K)
Rotational constants (GHz): 0.390, 0.171, 0.131

CCOCC[C@H]1[C@H](NC)CSc2nncc(C)c2C[C@H]1C=O, C16H25N3O2S

47
CCOCC[C@H]1[C@H](NC)CSc2nncc(C)c2C[C@H]1C=O C16H25N3O2S
C 1.996 -2.110 -3.690
C 1.041 -0.950 -3.557
O 1.428 -0.190 -2.424
C 0.634 0.975 -2.237
C -0.729 0.695 -1.617
C -0.695 0.442 -0.104
C -2.094 0.075 0.479
N -3.139 0.083 -0.542
C -4.273 -0.763 -0.208
C -2.488 1.002 1.638
S -1.763 0.715 3.277
C -0.094 1.296 3.094
N 0.137 2.483 3.658
N 1.370 2.980 3.662
C 2.350 2.272 3.111
C 2.190 1.029 2.498
C 3.372 0.316 1.913
C 0.900 0.511 2.480
C 0.574 -0.780 1.796
C 0.394 -0.568 0.277
C 0.247 -1.926 -0.360
O -0.735 -2.336 -0.930
H 1.948 -2.745 -2.807
H 3.018 -1.752 -3.806
H 1.736 -2.714 -4.558
H 1.075 -0.313 -4.448
H 0.016 -1.315 -3.441
H 1.222 1.639 -1.599
H 0.504 1.476 -3.202
H -1.207 -0.141 -2.120
H -1.362 1.564 -1.809
H -0.387 1.388 0.356
H -2.061 -0.949 0.853
H -3.450 1.031 -0.715
H -5.038 -0.654 -0.973
H -4.733 -0.551 0.766
H -3.943 -1.801 -0.206
H -2.324 2.046 1.364
H -3.553 0.880 1.844
H 3.329 2.734 3.163
H 4.288 0.864 2.123
H 3.283 0.212 0.832
H 3.473 -0.686 2.330
H 1.384 -1.496 1.953
H -0.330 -1.202 2.232
H 1.349 -0.194 -0.098
H 1.139 -2.573 -0.247

Harmonic vibrations (cm^-1): 27, 41, 49, 61, 66, 78, 86, 102, 111, 115, 126, 135, 173, 188, 210, 215, 224, 238, 254, 266, 299, 299, 316, 324, 338, 354, 408, 427, 442, 458, 463, 488, 508, 530, 555, 572, 594, 665, 713, 752, 769, 781, 805, 824, 841, 852, 871, 876, 896, 931, 934, 958, 972, 995, 1010, 1015, 1045, 1058, 1058, 1073, 1084, 1098, 1117, 1140, 1148, 1150, 1156, 1169, 1172, 1189, 1192, 1200, 1212, 1233, 1251, 1283, 1285, 1292, 1305, 1312, 1323, 1337, 1347, 1359, 1364, 1388, 1397, 1402, 1410, 1415, 1421, 1428, 1440, 1440, 1456, 1462, 1478, 1485, 1493, 1493, 1495, 1504, 1504, 1506, 1507, 1524, 1532, 1585, 1601, 1778, 2895, 2968, 2995, 3000, 3004, 3034, 3042, 3043, 3045, 3048, 3048, 3061, 3063, 3066, 3077, 3094, 3107, 3108, 3125, 3128, 3132, 3132, 3137, 3174, 3509
Zero-point energy: 1051.1 kJ/mol
Entropy at 298.15 K (vibrations below 60 cm^-1 counted as 60): 666.7 J/(mol K)
Rotational constants (GHz): 0.341, 0.215, 0.155

CCOCC[C@H]1[C@@H](C=O)Cc2c(C)cnnc2SC[C@H]1NC, C16H25N3O2S

47
CCOCC[C@H]1[C@@H](C=O)Cc2c(C)cnnc2SC[C@H]1NC C16H25N3O2S
C -0.720 -1.970 3.857
C 0.181 -0.761 3.808
O -0.128 -0.028 2.640
C 0.734 1.072 2.440
C 0.356 1.749 1.137
C 0.355 0.760 -0.034
C -0.377 1.302 -1.266
C 0.393 2.408 -1.967
O 0.794 3.407 -1.413
C -0.744 0.214 -2.294
C -1.347 -1.000 -1.659
C -2.703 -1.081 -1.365
C -3.683 -0.005 -1.728
C -3.131 -2.230 -0.700
N -2.343 -3.233 -0.332
N -1.046 -3.169 -0.622
C -0.566 -2.100 -1.260
S 1.174 -2.215 -1.628
C 1.911 -1.252 -0.276
C 1.786 0.269 -0.377
N 2.260 0.776 -1.666
C 3.421 1.648 -1.583
H -0.571 -2.593 2.977
H -0.509 -2.565 4.744
H -1.764 -1.664 3.886
H 0.040 -0.128 4.692
H 1.236 -1.063 3.783
H 1.775 0.722 2.420
H 0.648 1.779 3.274
H -0.644 2.172 1.249
H 1.034 2.581 0.943
H -0.221 -0.094 0.323
H -1.301 1.766 -0.903
H 0.481 2.300 -3.063
H 0.154 -0.074 -2.838
H -1.444 0.639 -3.016
H -3.426 0.942 -1.256
H -3.701 0.160 -2.805
H -4.686 -0.281 -1.411
H -4.175 -2.353 -0.439
H 2.964 -1.540 -0.316
H 1.495 -1.608 0.667
H 2.458 0.664 0.393
H 2.426 0.004 -2.299
H 3.774 1.871 -2.588
H 3.129 2.588 -1.115
H 4.249 1.213 -1.011

Harmonic vibrations (cm^-1): 18, 22, 54, 63, 70, 81, 94, 105, 117, 122, 143, 164, 194, 198, 200, 216, 225, 249, 253, 255, 274, 291, 330, 340, 364, 387, 404, 414, 437, 456, 459, 510, 536, 548, 556, 600, 627, 659, 670, 691, 768, 790, 799, 824, 852, 872, 876, 899, 916, 928, 934, 946, 966, 1004, 1024, 1032, 1041, 1056, 1061, 1078, 1087, 1106, 1120, 1145, 1150, 1158, 1165, 1173, 1175, 1177, 1189, 1199, 1222, 1235, 1254, 1268, 1276, 1286, 1292, 1304, 1324, 1329, 1338, 1342, 1368, 1383, 1389, 1397, 1409, 1415, 1419, 1430, 1439, 1451, 1457, 1464, 1479, 1485, 1488, 1493, 1494, 1503, 1505, 1508, 1522, 1522, 1538, 1587, 1601, 1751, 2920, 2968, 2980, 2988, 3007, 3011, 3014, 3019, 3043, 3044, 3048, 3048, 3055, 3075, 3079, 3102, 3105, 3110, 3116, 3123, 3128, 3132, 3133, 3174, 3518
Zero-point energy: 1051.6 kJ/mol
Entropy at 298.15 K (vibrations below 60 cm^-1 counted as 60): 658.1 J/(mol K)
Rotational constants (GHz): 0.291, 0.244, 0.198

CCOCC[C@H]1S[C@H]1/C(C#Cn1cccn1)=C\B(O)O, C13H17BN2O3S

37
CCOCC[C@H]1S[C@H]1/C(C#Cn1cccn1)=C\B(O)O C13H17BN2O3S
C -0.061 4.656 -0.840
C -0.885 3.414 -1.075
O -0.014 2.293 -1.037
C -0.663 1.053 -1.284
C -1.526 0.577 -0.112
C -0.900 0.929 1.217
S -1.020 -0.219 2.616
C 0.408 0.366 1.653
C 1.200 -0.579 0.802
C 0.622 -1.848 0.506
C 0.105 -2.906 0.241
N -0.542 -4.069 0.028
C -1.611 -4.537 0.741
C -1.948 -5.742 0.189
C -1.020 -5.926 -0.864
N -0.169 -4.920 -0.967
C 2.417 -0.227 0.333
B 3.093 1.177 0.522
O 4.402 1.199 0.900
O 2.456 2.358 0.305
H 0.429 4.612 0.132
H 0.705 4.752 -1.606
H -0.697 5.538 -0.868
H -1.662 3.314 -0.311
H -1.379 3.446 -2.052
H -1.265 1.131 -2.195
H 0.139 0.342 -1.465
H -2.522 1.018 -0.152
H -1.648 -0.502 -0.198
H -1.045 1.960 1.518
H 1.030 1.054 2.208
H -2.010 -3.965 1.559
H -2.742 -6.397 0.495
H -0.941 -6.753 -1.548
H 2.954 -0.983 -0.230
H 4.734 2.099 0.941
H 1.578 2.287 -0.101

Harmonic vibrations (cm^-1): 21, 27, 30, 47, 55, 67, 87, 97, 110, 124, 132, 142, 166, 197, 211, 238, 256, 267, 311, 322, 361, 386, 420, 451, 474, 516, 529, 560, 568, 596, 612, 652, 660, 681, 701, 716, 763, 789, 792, 824, 832, 857, 862, 875, 893, 905, 926, 932, 964, 1001, 1025, 1037, 1047, 1056, 1072, 1091, 1114, 1140, 1146, 1167, 1174, 1190, 1222, 1224, 1245, 1281, 1299, 1310, 1318, 1345, 1364, 1383, 1395, 1401, 1406, 1422, 1430, 1438, 1440, 1480, 1492, 1495, 1507, 1511, 1536, 1568, 1634, 2319, 3002, 3026, 3039, 3051, 3058, 3105, 3128, 3132, 3138, 3145, 3152, 3170, 3256, 3270, 3287, 3620, 3850
Zero-point energy: 772.5 kJ/mol
Entropy at 298.15 K (vibrations below 60 cm^-1 counted as 60): 630.0 J/(mol K)
Rotational constants (GHz): 0.465, 0.163, 0.148

CCOCC[C@H]1S[C@@H]1/C(C#Cn1cccn1)=C/B(O)O, C13H17BN2O3S

37
CCOCC[C@H]1S[C@@H]1/C(C#Cn1cccn1)=C/B(O)O C13H17BN2O3S
C -0.064 4.172 0.609
C -1.429 3.531 0.600
O -1.365 2.334 1.351
C -2.602 1.659 1.378
C -2.431 0.386 2.183
C -1.405 -0.517 1.552
S -1.408 -2.278 1.985
C -1.817 -1.402 0.434
C -0.951 -1.600 -0.757
C 0.458 -1.591 -0.524
C 1.645 -1.584 -0.304
N 2.969 -1.586 -0.062
C 3.587 -1.626 1.157
C 4.932 -1.612 0.908
C 5.038 -1.563 -0.502
N 3.857 -1.548 -1.095
C -1.484 -1.756 -1.987
B -0.722 -1.940 -3.340
O -1.506 -2.081 -4.447
O 0.627 -1.968 -3.503
H 0.670 3.507 0.159
H 0.246 4.391 1.629
H -0.082 5.103 0.044
H -1.747 3.306 -0.424
H -2.178 4.200 1.040
H -2.922 1.423 0.354
H -3.373 2.294 1.831
H -3.386 -0.139 2.246
H -2.125 0.641 3.197
H -0.410 -0.099 1.470
H -2.875 -1.418 0.204
H 3.009 -1.665 2.062
H 5.726 -1.634 1.631
H 5.928 -1.540 -1.107
H -2.568 -1.749 -2.036
H -0.974 -2.191 -5.238
H 1.135 -1.860 -2.695

Harmonic vibrations (cm^-1): 12, 18, 22, 28, 47, 56, 68, 70, 94, 97, 125, 135, 161, 194, 208, 231, 249, 256, 266, 319, 333, 400, 416, 442, 478, 490, 521, 534, 557, 583, 607, 622, 651, 674, 676, 695, 727, 762, 811, 825, 831, 862, 873, 890, 907, 924, 927, 948, 969, 1015, 1027, 1036, 1044, 1058, 1070, 1101, 1106, 1124, 1155, 1163, 1177, 1189, 1194, 1223, 1234, 1267, 1273, 1308, 1315, 1319, 1356, 1371, 1389, 1408, 1413, 1430, 1438, 1440, 1454, 1481, 1492, 1493, 1509, 1519, 1537, 1570, 1643, 2320, 2972, 2986, 3012, 3018, 3050, 3054, 3104, 3131, 3136, 3144, 3152, 3168, 3257, 3272, 3289, 3826, 3853
Zero-point energy: 769.7 kJ/mol
Entropy at 298.15 K (vibrations below 60 cm^-1 counted as 60): 645.3 J/(mol K)
Rotational constants (GHz): 0.268, 0.190, 0.158